Relaxed molecules: calculated positions (Å); atoms in the order of the SMILES, hydrogens last

| atom | x (Å) | y (Å) | z (Å) |
| --- | --- | --- | --- |
| C1 | -1.279 | 0.483 | -2.616 |
| S2 | -0.308 | 1.750 | -1.769 |
| C3 | -0.534 | 1.237 | -0.087 |
| C4 | -1.385 | 1.984 | 0.725 |
| C5 | -1.558 | 1.619 | 2.051 |
| C6 | -0.873 | 0.504 | 2.511 |
| N7 | -0.053 | -0.221 | 1.751 |
| C8 | 0.130 | 0.132 | 0.472 |
| C9 | 1.097 | -0.733 | -0.300 |
| C10 | 2.490 | -0.637 | 0.318 |
| C11 | 0.616 | -2.183 | -0.322 |
| H12 | -1.225 | 0.710 | -3.679 |
| H13 | -0.863 | -0.506 | -2.441 |
| H14 | -2.314 | 0.516 | -2.290 |
| H15 | -1.899 | 2.839 | 0.306 |
| H16 | -2.209 | 2.177 | 2.708 |
| H17 | -0.981 | 0.175 | 3.537 |
| H18 | 1.148 | -0.355 | -1.321 |
| H19 | 2.461 | -0.978 | 1.352 |
| H20 | 2.856 | 0.390 | 0.304 |
| H21 | 3.192 | -1.259 | -0.237 |
| H22 | 0.553 | -2.568 | 0.694 |
| H23 | 1.312 | -2.803 | -0.887 |
| H24 | -0.371 | -2.271 | -0.778 |

Bonds of each atom but hydrogen, with their lengths:
C1: S2 1.807, H12 1.088, H13 1.087, H14 1.086
S2: C1 1.807, C3 1.773
C3: S2 1.773, C4 1.393, C8 1.405
C4: C3 1.393, C5 1.386, H15 1.082
C5: C4 1.386, C6 1.387, H16 1.080
C6: C5 1.387, N7 1.333, H17 1.083
N7: C6 1.333, C8 1.339
C8: C3 1.405, N7 1.339, C9 1.510
C9: C8 1.510, C10 1.527, C11 1.528, H18 1.090
C10: C9 1.527, H19 1.089, H20 1.090, H21 1.090
C11: C9 1.528, H22 1.088, H23 1.090, H24 1.091

Aromatic bonds: C3:C4, C3:C8, C4:C5, C5:C6, C6:N7, N7:C8

SMILES: CSc1cccnc1C(C)C


| atom | x (Å) | y (Å) | z (Å) |
| --- | --- | --- | --- |
| N1 | 2.107 | -0.855 | -1.558 |
| C2 | 0.957 | -0.966 | -1.593 |
| C3 | -0.500 | -1.035 | -1.607 |
| C4 | -1.170 | 0.232 | -1.073 |
| O5 | -2.274 | 0.527 | -1.455 |
| C6 | -0.415 | 1.077 | -0.072 |
| C7 | 0.034 | 0.276 | 1.123 |
| O8 | -0.320 | -0.854 | 1.358 |
| N9 | 0.907 | 1.027 | 1.938 |
| N10 | 1.282 | 0.370 | 2.941 |
| N11 | 1.673 | -0.135 | 3.861 |
| H12 | -0.818 | -1.858 | -0.967 |
| H13 | -0.866 | -1.214 | -2.615 |
| H14 | -1.060 | 1.888 | 0.261 |
| H15 | 0.466 | 1.517 | -0.544 |

Bonds of each atom but hydrogen, with their lengths:
N1: C2 1.156
C2: N1 1.156, C3 1.459
C3: C2 1.459, C4 1.529, H12 1.090, H13 1.087
C4: C3 1.529, O5 1.205, C6 1.512
O5: C4 1.205
C6: C4 1.512, C7 1.507, H14 1.088, H15 1.092
C7: C6 1.507, O8 1.207, N9 1.411
O8: C7 1.207
N9: C7 1.411, N10 1.256
N10: N9 1.256, N11 1.120
N11: N10 1.120

Double bonds: C4=O5, C7=O8, N9=N10, N10=N11
Triple bond: N1#C2

SMILES: N#CCC(=O)CC(=O)N=[N+]=[N-]


| atom | x (Å) | y (Å) | z (Å) |
| --- | --- | --- | --- |
| C1 | 1.339 | -0.994 | -3.528 |
| C2 | 0.378 | -0.323 | -2.593 |
| O3 | -0.820 | -0.319 | -2.709 |
| O4 | 1.031 | 0.272 | -1.573 |
| C5 | 0.185 | 0.863 | -0.558 |
| C6 | 1.031 | 1.893 | 0.166 |
| Si7 | 0.131 | 2.757 | 1.573 |
| C8 | -0.347 | -0.210 | 0.357 |
| C9 | -1.715 | -0.335 | 0.571 |
| C10 | -2.213 | -1.280 | 1.463 |
| C11 | -1.324 | -2.110 | 2.128 |
| Cl12 | -1.929 | -3.291 | 3.240 |
| C13 | 0.047 | -2.015 | 1.916 |
| C14 | 0.528 | -1.061 | 1.031 |
| H15 | 2.214 | -0.373 | -3.691 |
| H16 | 1.668 | -1.927 | -3.071 |
| H17 | 0.837 | -1.211 | -4.464 |
| H18 | -0.654 | 1.342 | -1.062 |
| H19 | 1.364 | 2.647 | -0.551 |
| H20 | 1.928 | 1.415 | 0.566 |
| H21 | -1.196 | 3.215 | 1.108 |
| H22 | 0.926 | 3.927 | 1.993 |
| H23 | -0.049 | 1.857 | 2.726 |
| H24 | -2.400 | 0.302 | 0.029 |
| H25 | -3.275 | -1.379 | 1.632 |
| H26 | 0.718 | -2.678 | 2.440 |
| H27 | 1.593 | -0.982 | 0.860 |

Bonds of each atom but hydrogen, with their lengths:
C1: C2 1.499, H15 1.085, H16 1.090, H17 1.084
C2: C1 1.499, O3 1.204, O4 1.349
O3: C2 1.204
O4: C2 1.349, C5 1.447
C5: O4 1.447, C6 1.517, C8 1.507, H18 1.090
C6: C5 1.517, Si7 1.880, H19 1.092, H20 1.092
Si7: C6 1.880, H21 1.479, H22 1.476, H23 1.474
C8: C5 1.507, C9 1.390, C14 1.394
C9: C8 1.390, C10 1.392, H24 1.081
C10: C9 1.392, C11 1.386, H25 1.080
C11: C10 1.386, Cl12 1.731, C13 1.391
Cl12: C11 1.731
C13: C11 1.391, C14 1.387, H26 1.079
C14: C8 1.394, C13 1.387, H27 1.082

Double bond: C2=O3
Aromatic bonds: C8:C9, C8:C14, C9:C10, C10:C11, C11:C13, C13:C14

C5 [C@H]: H18, C6, C8 anticlockwise seen from O4

SMILES: CC(=O)O[C@H](C[SiH3])c1ccc(Cl)cc1


| atom | x (Å) | y (Å) | z (Å) |
| --- | --- | --- | --- |
| C1 | 1.213 | -0.846 | 2.360 |
| C2 | 0.659 | -0.957 | 0.964 |
| O3 | 1.229 | -1.586 | 0.086 |
| N4 | -0.511 | -0.303 | 0.735 |
| C5 | -1.065 | -0.155 | -0.613 |
| N6 | -1.390 | -1.399 | -1.265 |
| C7 | -0.137 | 0.634 | -1.536 |
| C8 | 0.221 | 2.001 | -1.021 |
| F9 | 1.095 | 1.966 | -0.005 |
| F10 | -0.859 | 2.666 | -0.575 |
| F11 | 0.773 | 2.749 | -1.981 |
| H12 | 2.028 | -0.125 | 2.343 |
| H13 | 1.618 | -1.809 | 2.655 |
| H14 | 0.471 | -0.519 | 3.085 |
| H15 | -0.863 | 0.299 | 1.459 |
| H16 | -1.987 | 0.411 | -0.485 |
| H17 | -0.559 | -1.979 | -1.288 |
| H18 | -2.088 | -1.897 | -0.729 |
| H19 | -0.640 | 0.766 | -2.491 |
| H20 | 0.787 | 0.083 | -1.700 |

Bonds of each atom but hydrogen, with their lengths:
C1: C2 1.506, H12 1.088, H13 1.086, H14 1.088
C2: C1 1.506, O3 1.221, N4 1.360
O3: C2 1.221
N4: C2 1.360, C5 1.465, H15 1.005
C5: N4 1.465, N6 1.442, C7 1.528, H16 1.089
N6: C5 1.442, H17 1.014, H18 1.011
C7: C5 1.528, C8 1.504, H19 1.087, H20 1.088
C8: C7 1.504, F9 1.341, F10 1.344, F11 1.336
F9: C8 1.341
F10: C8 1.344
F11: C8 1.336

Double bond: C2=O3

C5 [C@H]: H16, N6, C7 anticlockwise seen from N4

SMILES: CC(=O)N[C@H](N)CC(F)(F)F


| atom | x (Å) | y (Å) | z (Å) |
| --- | --- | --- | --- |
| C1 | 2.586 | -1.695 | 0.323 |
| C2 | 1.549 | -1.089 | 0.423 |
| C3 | 0.279 | -0.366 | 0.495 |
| C4 | -0.900 | -1.310 | 0.236 |
| N5 | -0.776 | -1.919 | -1.081 |
| C6 | 0.309 | 0.781 | -0.510 |
| O7 | -0.894 | 1.567 | -0.395 |
| C8 | -0.761 | 2.723 | 0.256 |
| F9 | -0.272 | 2.570 | 1.495 |
| F10 | -1.950 | 3.292 | 0.349 |
| F11 | 0.061 | 3.576 | -0.368 |
| H12 | 3.506 | -2.223 | 0.252 |
| H13 | 0.173 | 0.053 | 1.497 |
| H14 | -0.946 | -2.031 | 1.058 |
| H15 | -1.814 | -0.719 | 0.258 |
| H16 | -1.622 | -2.413 | -1.324 |
| H17 | -0.021 | -2.593 | -1.085 |
| H18 | 1.183 | 1.411 | -0.360 |
| H19 | 0.310 | 0.386 | -1.521 |

Bonds of each atom but hydrogen, with their lengths:
C1: C2 1.205, H12 1.063
C2: C1 1.205, C3 1.463
C3: C2 1.463, C4 1.532, C6 1.525, H13 1.091
C4: C3 1.532, N5 1.456, H14 1.094, H15 1.089
N5: C4 1.456, H16 1.009, H17 1.012
C6: C3 1.525, O7 1.442, H18 1.088, H19 1.085
O7: C6 1.442, C8 1.333
C8: O7 1.333, F9 1.341, F10 1.321, F11 1.339
F9: C8 1.341
F10: C8 1.321
F11: C8 1.339

Triple bond: C1#C2

C3 [C@H]: H13, C4, C6 anticlockwise seen from C2

SMILES: C#C[C@H](CN)COC(F)(F)F


| atom | x (Å) | y (Å) | z (Å) |
| --- | --- | --- | --- |
| C1 | 2.079 | 3.037 | 1.912 |
| C2 | 1.428 | 1.914 | 1.250 |
| C3 | 0.902 | 0.977 | 0.695 |
| C4 | 0.251 | -0.123 | 0.087 |
| C5 | 0.500 | -0.896 | -0.989 |
| C6 | -0.725 | -1.760 | -0.783 |
| C7 | -1.764 | -1.655 | -1.858 |
| F8 | -1.319 | -2.246 | -3.001 |
| F9 | -2.895 | -2.314 | -1.487 |
| C10 | -1.012 | -0.875 | 0.469 |
| H11 | 2.364 | 2.767 | 2.928 |
| H12 | 1.410 | 3.894 | 1.964 |
| H13 | 2.976 | 3.334 | 1.372 |
| H14 | 1.283 | -0.909 | -1.731 |
| H15 | -0.542 | -2.814 | -0.574 |
| H16 | -2.035 | -0.626 | -2.096 |
| H17 | -1.935 | -0.298 | 0.423 |
| H18 | -0.967 | -1.407 | 1.416 |

Bonds of each atom but hydrogen, with their lengths:
C1: C2 1.457, H11 1.089, H12 1.088, H13 1.088
C2: C1 1.457, C3 1.209
C3: C2 1.209, C4 1.415
C4: C3 1.415, C5 1.348, C10 1.519
C5: C4 1.348, C6 1.513, H14 1.079
C6: C5 1.513, C7 1.499, C10 1.560, H15 1.090
C7: C6 1.499, F8 1.362, F9 1.361, H16 1.090
F8: C7 1.362
F9: C7 1.361
C10: C4 1.519, C6 1.560, H17 1.089, H18 1.087

Double bond: C4=C5
Triple bond: C2#C3

C6 [C@H]: H15, C7, C10 anticlockwise seen from C5

SMILES: CC#CC1=C[C@H](C(F)F)C1